# Tautomers (computed, gas phase, 298.15 K, machine-learned potential, ±3 kJ/mol)

{"tautomer_a": "N#CCc1cc(Cc2ccccc2)n[nH]1", "tautomer_b": "N#CCc1cc(Cc2ccccc2)[nH]n1", "delta_h_a_to_b_kj_per_mol": -7.9, "delta_g_a_to_b_kj_per_mol": -7.8}
{"tautomer_a": "N#Cc1cc(C(F)F)n[nH]1", "tautomer_b": "N#Cc1cc(C(F)F)[nH]n1", "delta_h_a_to_b_kj_per_mol": 3.9, "delta_g_a_to_b_kj_per_mol": 4.5}
{"tautomer_a": "N#Cc1cc(C2CO2)n[nH]1", "tautomer_b": "N#Cc1cc(C2CO2)[nH]n1", "delta_h_a_to_b_kj_per_mol": -4.4, "delta_g_a_to_b_kj_per_mol": -3.3}
{"tautomer_a": "N#Cc1cc(CO)[nH]n1", "tautomer_b": "N#Cc1cc(CO)n[nH]1", "delta_h_a_to_b_kj_per_mol": 5.4, "delta_g_a_to_b_kj_per_mol": 4.9}
{"tautomer_a": "N#Cc1cc(F)[nH]n1", "tautomer_b": "N#Cc1cc(F)n[nH]1", "delta_h_a_to_b_kj_per_mol": -10.4, "delta_g_a_to_b_kj_per_mol": -10.5}
{"tautomer_a": "N#CC1=CC(=[N+]([O-])O)N=N1", "tautomer_b": "N#Cc1cc([N+](=O)[O-])[nH]n1", "delta_h_a_to_b_kj_per_mol": -101.4, "delta_g_a_to_b_kj_per_mol": -102.2}
{"tautomer_a": "N#Cc1cc([N+](=O)[O-])n[nH]1", "tautomer_b": "N#Cc1cc([N+](=O)[O-])[nH]n1", "delta_h_a_to_b_kj_per_mol": -3.7, "delta_g_a_to_b_kj_per_mol": -2.8}
{"tautomer_a": "N#CC1=CC([N+](=O)[O-])N=N1", "tautomer_b": "N#Cc1cc([N+](=O)[O-])[nH]n1", "delta_h_a_to_b_kj_per_mol": -134.8, "delta_g_a_to_b_kj_per_mol": -132.1}
{"tautomer_a": "N#Cc1ccc(-c2cc(=N)[nH][nH]2)cc1", "tautomer_b": "N#Cc1ccc(-c2cc(N)n[nH]2)cc1", "delta_h_a_to_b_kj_per_mol": -88.3, "delta_g_a_to_b_kj_per_mol": -89.9}
{"tautomer_a": "N#Cc1ccc(-c2cc(N)[nH]n2)cc1", "tautomer_b": "N#Cc1ccc(-c2cc(N)n[nH]2)cc1", "delta_h_a_to_b_kj_per_mol": -2.4, "delta_g_a_to_b_kj_per_mol": -1.5}
{"tautomer_a": "N#Cc1ccc(C2=NN=C(N)C2)cc1", "tautomer_b": "N#Cc1ccc(-c2cc(N)n[nH]2)cc1", "delta_h_a_to_b_kj_per_mol": -52.8, "delta_g_a_to_b_kj_per_mol": -52.9}
{"tautomer_a": "N#Cc1ccc(C2=NNC(=N)C2)cc1", "tautomer_b": "N#Cc1ccc(-c2cc(N)n[nH]2)cc1", "delta_h_a_to_b_kj_per_mol": -53.4, "delta_g_a_to_b_kj_per_mol": -51.4}
{"tautomer_a": "N#Cc1ccc(C2=CC(=[N+]([O-])O)N=N2)cc1", "tautomer_b": "N#Cc1ccc(-c2cc([N+](=O)[O-])[nH]n2)cc1", "delta_h_a_to_b_kj_per_mol": -100.2, "delta_g_a_to_b_kj_per_mol": -101.1}
{"tautomer_a": "N#Cc1ccc(C2=CC([N+](=O)[O-])N=N2)cc1", "tautomer_b": "N#Cc1ccc(-c2cc([N+](=O)[O-])[nH]n2)cc1", "delta_h_a_to_b_kj_per_mol": -126.6, "delta_g_a_to_b_kj_per_mol": -124.7}
{"tautomer_a": "N#Cc1ccc(-c2cc([N+](=O)[O-])n[nH]2)cc1", "tautomer_b": "N#Cc1ccc(-c2cc([N+](=O)[O-])[nH]n2)cc1", "delta_h_a_to_b_kj_per_mol": -6.8, "delta_g_a_to_b_kj_per_mol": -5.9}